Bond dissociation enthalpy by substituent (computed, gas phase, 298.15 K, machine-learned potential, ±1.9 kJ/mol):

substituent: molecule, product, bond dissociation enthalpy (kJ/mol)
- dimethylphosphino: CP(C)COC(=S)CCl, CP(C)C[O] + S=[C]CCl, 370
- methoxymethyl: COCCOC(=S)CCl, COCC[O] + S=[C]CCl, 399
- H: COC(=S)CCl, C[O] + S=[C]CCl, 400
- vinyl: C=CCOC(=S)CCl, C=CC[O] + S=[C]CCl, 400
- 2-furyl: S=C(CCl)OCc1ccco1, S=[C]CCl + [O]Cc1ccco1, 400
- methoxycarbonyl: COC(=O)COC(=S)CCl, COC(=O)C[O] + S=[C]CCl, 404

- fluoromethyl: NC(CF)CC1CC1, NC([CH]C1CC1)CF + [H], 405
- hydroxymethyl: NC(CO)CC1CC1, NC([CH]C1CC1)CO + [H], 406
- H: NCCC1CC1, NC[CH]C1CC1 + [H], 407
- 4-aminophenyl: Nc1ccc(C(N)CC2CC2)cc1, Nc1ccc(C(N)[CH]C2CC2)cc1 + [H], 407
- cyanomethyl: N#CCC(N)CC1CC1, N#CCC(N)[CH]C1CC1 + [H], 408
- allyl: C=CCC(N)CC1CC1, C=CCC(N)[CH]C1CC1 + [H], 409
- propargyl: C#CCC(N)CC1CC1, C#CCC(N)[CH]C1CC1 + [H], 409
- methoxymethyl: COCC(N)CC1CC1, COCC(N)[CH]C1CC1 + [H], 409
- 2-hydroxyethyl: NC(CCO)CC1CC1, NC([CH]C1CC1)CCO + [H], 410
- 2-furyl: NC(CC1CC1)c1ccco1, NC([CH]C1CC1)c1ccco1 + [H], 411
- 2-oxopropyl: CC(=O)CC(N)CC1CC1, CC(=O)CC(N)[CH]C1CC1 + [H], 411
- cyano: N#CC(N)CC1CC1, N#CC(N)[CH]C1CC1 + [H], 413

- carbamoyl: CS(=O)(=O)c1ccc(C(N)=O)[nH]1, CS(=O)(=O)c1c[c]c(C(N)=O)[nH]1 + [H], 498
- tert-butyl: CC(C)(C)c1ccc(S(C)(=O)=O)[nH]1, CC(C)(C)c1[c]cc(S(C)(=O)=O)[nH]1 + [H], 499
- isopropyl: CC(C)c1ccc(S(C)(=O)=O)[nH]1, CC(C)c1[c]cc(S(C)(=O)=O)[nH]1 + [H], 499
- phenyl: CS(=O)(=O)c1ccc(-c2ccccc2)[nH]1, CS(=O)(=O)c1c[c]c(-c2ccccc2)[nH]1 + [H], 500
- cyclopropyl: CS(=O)(=O)c1ccc(C2CC2)[nH]1, CS(=O)(=O)c1c[c]c(C2CC2)[nH]1 + [H], 500
- ethyl: CCc1ccc(S(C)(=O)=O)[nH]1, CCc1[c]cc(S(C)(=O)=O)[nH]1 + [H], 500
- acetyl: CC(=O)c1ccc(S(C)(=O)=O)[nH]1, CC(=O)c1[c]cc(S(C)(=O)=O)[nH]1 + [H], 500
- aminomethyl: CS(=O)(=O)c1ccc(CN)[nH]1, CS(=O)(=O)c1c[c]c(CN)[nH]1 + [H], 500
- benzyl: CS(=O)(=O)c1ccc(Cc2ccccc2)[nH]1, CS(=O)(=O)c1c[c]c(Cc2ccccc2)[nH]1 + [H], 500
- methyl: Cc1ccc(S(C)(=O)=O)[nH]1, Cc1[c]cc(S(C)(=O)=O)[nH]1 + [H], 501
- dimethylamino: CN(C)c1ccc(S(C)(=O)=O)[nH]1, CN(C)c1[c]cc(S(C)(=O)=O)[nH]1 + [H], 501
- hydroxymethyl: CS(=O)(=O)c1ccc(CO)[nH]1, CS(=O)(=O)c1c[c]c(CO)[nH]1 + [H], 501
- H: CS(=O)(=O)c1ccc[nH]1, CS(=O)(=O)c1c[c]c[nH]1 + [H], 501
- vinyl: C=Cc1ccc(S(C)(=O)=O)[nH]1, C=Cc1[c]cc(S(C)(=O)=O)[nH]1 + [H], 501
- formyl: CS(=O)(=O)c1ccc(C=O)[nH]1, CS(=O)(=O)c1c[c]c(C=O)[nH]1 + [H], 502
- amino: CS(=O)(=O)c1ccc(N)[nH]1, CS(=O)(=O)c1c[c]c(N)[nH]1 + [H], 502
- methylthio: CSc1ccc(S(C)(=O)=O)[nH]1, CSc1[c]cc(S(C)(=O)=O)[nH]1 + [H], 502
- acetamido: CC(=O)Nc1ccc(S(C)(=O)=O)[nH]1, CC(=O)Nc1[c]cc(S(C)(=O)=O)[nH]1 + [H], 503
- methoxy: COc1ccc(S(C)(=O)=O)[nH]1, COc1[c]cc(S(C)(=O)=O)[nH]1 + [H], 503
- mercapto: CS(=O)(=O)c1ccc(S)[nH]1, CS(=O)(=O)c1c[c]c(S)[nH]1 + [H], 503
- ethynyl: C#Cc1ccc(S(C)(=O)=O)[nH]1, C#Cc1[c]cc(S(C)(=O)=O)[nH]1 + [H], 504
- hydroxy: CS(=O)(=O)c1ccc(O)[nH]1, CS(=O)(=O)c1c[c]c(O)[nH]1 + [H], 504
- methoxycarbonyl: COC(=O)c1ccc(S(C)(=O)=O)[nH]1, COC(=O)c1[c]cc(S(C)(=O)=O)[nH]1 + [H], 504
- carboxy: CS(=O)(=O)c1ccc(C(=O)O)[nH]1, CS(=O)(=O)c1c[c]c(C(=O)O)[nH]1 + [H], 505
- trifluoromethyl: CS(=O)(=O)c1ccc(C(F)(F)F)[nH]1, CS(=O)(=O)c1c[c]c(C(F)(F)F)[nH]1 + [H], 506
- cyano: CS(=O)(=O)c1ccc(C#N)[nH]1, CS(=O)(=O)c1c[c]c(C#N)[nH]1 + [H], 506
- methylsulfonyl: CS(=O)(=O)c1ccc(S(C)(=O)=O)[nH]1, CS(=O)(=O)c1[c]cc(S(C)(=O)=O)[nH]1 + [H], 506
- bromo: CS(=O)(=O)c1ccc(Br)[nH]1, CS(=O)(=O)c1c[c]c(Br)[nH]1 + [H], 506
- chloro: CS(=O)(=O)c1ccc(Cl)[nH]1, CS(=O)(=O)c1c[c]c(Cl)[nH]1 + [H], 506
- acetoxy: CC(=O)Oc1ccc(S(C)(=O)=O)[nH]1, CC(=O)Oc1[c]cc(S(C)(=O)=O)[nH]1 + [H], 507
- fluoro: CS(=O)(=O)c1ccc(F)[nH]1, CS(=O)(=O)c1c[c]c(F)[nH]1 + [H], 508
- nitro: CS(=O)(=O)c1ccc([N+](=O)[O-])[nH]1, CS(=O)(=O)c1c[c]c([N+](=O)[O-])[nH]1 + [H], 510